Computed geometry and vibrations (isolated molecules, Å, at the energy minimum)

O=C(NC1CCCCCC1)[C@]12CCCC[C@H]1CSC2, C16H27NOS:

46
O=C(NC1CCCCCC1)[C@]12CCCC[C@H]1CSC2 C16H27NOS
C 1.37 4.00 0.34
C -2.43 -4.24 0.89
C -1.19 -4.32 1.77
H 0.80 -2.50 1.50
C -0.92 -3.08 2.62
H -3.31 -4.51 1.48
C -0.19 0.73 -0.52
H 2.04 -0.10 -2.26
H -2.35 -5.00 0.11
C 0.18 3.85 -0.60
H 1.10 4.65 1.17
C 1.33 0.70 -2.47
H 2.21 4.48 -0.17
H -1.58 -0.64 1.19
H 2.71 2.75 1.50
S 2.10 1.88 -3.63
H 2.54 0.75 0.07
C 2.16 1.70 -0.30
H 2.97 2.13 -0.90
C 1.83 2.64 0.86
C 1.45 3.35 -2.76
O -1.36 1.08 -0.60
H 1.14 -0.66 0.16
H -0.36 -3.37 3.51
H -0.51 2.66 -2.24
H 2.28 3.87 -2.29
C -0.09 -2.01 1.91
H 0.98 4.01 -3.48
N 0.18 -0.38 0.16
H 0.44 0.27 -2.93
C 0.95 1.49 -1.21
C 0.44 2.85 -1.73
H -1.28 -5.19 2.42
H -3.19 -2.22 0.94
C -0.79 -1.27 0.77
H 1.04 2.19 1.47
H -0.72 -2.87 -0.68
H -0.69 3.50 -0.04
H -0.08 4.82 -1.03
C -1.45 -2.16 -0.29
H -3.40 -3.03 -0.58
H -1.74 -1.50 -1.11
H 0.25 -1.27 2.63
H -1.86 -2.65 2.98
H -0.31 -4.50 1.15
C -2.69 -2.88 0.23

Frequencies (harmonic, cm-1): 16, 28, 56, 65, 99, 120, 123, 150, 175, 186, 208, 232, 257, 288, 304, 330, 342, 358, 377, 392, 406, 422, 456, 468, 484, 512, 522, 582, 607, 659, 724, 740, 761, 763, 782, 812, 827, 849, 856, 861, 873, 890, 901, 917, 935, 951, 975, 976, 996, 1026, 1032, 1044, 1053, 1061, 1078, 1083, 1100, 1111, 1127, 1133, 1150, 1162, 1165, 1188, 1198, 1213, 1220, 1234, 1242, 1260, 1269, 1275, 1292, 1304, 1308, 1312, 1322, 1340, 1353, 1357, 1362, 1371, 1372, 1380, 1390, 1392, 1396, 1401, 1403, 1406, 1417, 1486, 1487, 1490, 1492, 1493, 1494, 1496, 1498, 1506, 1510, 1514, 1518, 1542, 1720, 2992, 3017, 3018, 3024, 3025, 3029, 3030, 3031, 3033, 3038, 3048, 3050, 3060, 3066, 3066, 3067, 3072, 3073, 3076, 3078, 3079, 3083, 3090, 3090, 3103, 3120, 3645
Zero-point energy: 260.6 kcal/mol
Entropy at 298.15 K (vibrations below 60 cm^-1 counted as 60): 574.2 J/(mol K)
Rotational constants (GHz): 0.708, 0.170, 0.157

O=C(NC1CCCCCC1)[C@]12CCCC[C@@H]1CSC2, C16H27NOS:

46
O=C(NC1CCCCCC1)[C@]12CCCC[C@@H]1CSC2 C16H27NOS
H 1.50 3.67 -0.55
H 2.11 1.42 -0.56
C -0.74 -3.29 1.33
H -1.41 -2.09 2.94
H -0.19 -4.10 3.23
C 0.67 -0.67 0.55
C 0.29 -3.91 2.27
H -1.52 3.39 -2.83
C 0.83 3.06 -1.15
O 1.77 -1.11 0.23
H 0.70 -1.56 3.87
H 2.11 1.75 -2.27
H -3.27 -1.70 1.53
N -0.06 0.09 -0.30
H -1.51 1.31 -1.89
C -0.56 3.25 -3.33
H -0.89 0.55 0.05
H -1.15 1.54 -4.46
C -0.43 1.76 -3.68
C -1.14 -1.94 1.89
C 1.50 -2.99 2.47
H 1.48 3.86 -3.03
C 0.55 3.82 -2.45
C 0.05 -0.95 1.93
S -2.28 0.47 1.88
H -0.32 -3.17 0.33
H 0.56 1.55 -4.10
H -1.12 -0.11 -2.83
C -2.32 -1.24 1.24
C 1.46 1.69 -1.39
H 2.08 -2.96 1.55
C 1.12 -1.56 2.85
H 0.29 4.86 -2.21
C -0.56 0.33 2.52
C 0.48 0.54 -1.58
H -0.01 1.23 2.24
H 0.62 -4.87 1.89
H -1.61 -3.94 1.24
H -2.25 -1.23 0.15
H -0.60 3.83 -4.25
H 2.01 -0.93 2.86
C -0.72 0.84 -2.49
H 1.04 -0.30 -1.99
H -0.60 0.26 3.61
H 2.14 -3.40 3.25
H -0.09 2.96 -0.57

Frequencies (harmonic, cm-1): 16, 31, 55, 63, 108, 131, 161, 173, 196, 207, 248, 261, 273, 300, 309, 322, 340, 345, 386, 405, 410, 453, 476, 482, 502, 538, 562, 580, 630, 638, 727, 740, 742, 773, 792, 813, 828, 843, 852, 864, 866, 878, 908, 920, 947, 959, 962, 973, 985, 1008, 1031, 1043, 1073, 1079, 1091, 1097, 1098, 1105, 1131, 1136, 1140, 1163, 1167, 1174, 1204, 1213, 1225, 1232, 1239, 1249, 1257, 1277, 1289, 1298, 1307, 1318, 1326, 1344, 1346, 1366, 1372, 1373, 1375, 1382, 1388, 1395, 1397, 1401, 1402, 1411, 1413, 1479, 1487, 1490, 1492, 1493, 1494, 1494, 1495, 1498, 1508, 1508, 1509, 1568, 1711, 2988, 3007, 3012, 3014, 3014, 3016, 3018, 3027, 3028, 3035, 3050, 3061, 3062, 3063, 3066, 3066, 3070, 3074, 3076, 3079, 3084, 3088, 3089, 3117, 3125, 3128, 3502
Zero-point energy: 260.9 kcal/mol
Entropy at 298.15 K (vibrations below 60 cm^-1 counted as 60): 562.4 J/(mol K)
Rotational constants (GHz): 0.638, 0.207, 0.190

C#C[C@]1(Cl)C[C@H]([N+](=O)[O-])[C@H]1C, C7H8ClNO2:

19
C#C[C@]1(Cl)C[C@H]([N+](=O)[O-])[C@H]1C C7H8ClNO2
C -2.13 -0.80 -0.04
H 1.02 -0.21 2.33
H 0.53 -1.84 1.87
C 0.82 0.95 -0.29
H -1.05 2.17 -0.66
H 0.43 -1.14 -0.54
C -1.07 0.13 0.29
H 1.17 1.65 0.45
C 1.04 -0.95 1.53
N 1.85 0.90 -1.36
H -3.74 -2.28 -0.63
H -0.77 0.77 -1.76
C -2.98 -1.59 -0.36
O 1.62 0.19 -2.33
C -0.63 1.17 -0.76
H 2.08 -1.21 1.33
C 0.39 -0.41 0.28
O 2.87 1.55 -1.19
Cl -1.46 0.95 1.84

Frequencies (harmonic, cm-1): 30, 60, 120, 152, 160, 185, 223, 240, 286, 364, 405, 454, 480, 538, 571, 623, 660, 669, 712, 749, 832, 858, 936, 989, 1001, 1047, 1081, 1132, 1150, 1172, 1194, 1257, 1268, 1293, 1338, 1390, 1405, 1423, 1476, 1499, 1504, 1611, 2179, 3047, 3078, 3096, 3123, 3138, 3160, 3176, 3463
Zero-point energy: 88.6 kcal/mol
Entropy at 298.15 K (vibrations below 60 cm^-1 counted as 60): 436.3 J/(mol K)
Rotational constants (GHz): 1.553, 0.646, 0.575